Enthalpies of homolysis, computed (isolated molecules, 298.15 K, some bonds left out, machine-learned potential, ±0.02 eV):

Cc1ccc(Br)cc1:

bond	radicals formed	enthalpy of homolysis (eV)
C-C	[CH3] + Brc1cc[c]cc1	4.504
C-Br	Cc1cc[c]cc1 + [Br]	3.575
C-H	[CH2]c1ccc(Br)cc1 + [H]	3.879
C-H	Cc1[c]cc(Br)cc1 + [H]	4.884
C-H	Cc1c[c]c(Br)cc1 + [H]	4.937

N#CC1CC(F)CO1:

bond	radicals formed	enthalpy of homolysis (eV)
C-C	[C]#N + FC1C[CH]OC1	4.860
C-F	N#CC1C[CH]CO1 + [F]	4.848
C-H	N#C[C]1CC(F)CO1 + [H]	3.703
C-H	N#CC1[CH]C(F)CO1 + [H]	4.378
C-H	N#CC1C[C](F)CO1 + [H]	4.383
C-H	N#CC1CC(F)[CH]O1 + [H]	4.075

CNC1CCCNCC1:

bond	radicals formed	enthalpy of homolysis (eV)
C-N	[CH3] + [NH]C1CCCNCC1	3.483
C-N	C[NH] + [CH]1CCCNCC1	3.450
C-H	[CH2]NC1CCCNCC1 + [H]	3.991
N-H	C[N]C1CCCNCC1 + [H]	4.084
C-H	CN[C]1CCCNCC1 + [H]	3.899
C-H	CNC1[CH]CCNCC1 + [H]	4.239
C-H	CNC1C[CH]CNCC1 + [H]	4.160
C-H	CNC1CC[CH]NCC1 + [H]	3.892
N-H	CNC1CCC[N]CC1 + [H]	4.054
C-H	CNC1C[CH]NCCC1 + [H]	3.835
C-H	CNC1[CH]CNCCC1 + [H]	4.180

CSC(NCN)C(=O)O:

bond	radicals formed	enthalpy of homolysis (eV)
C-S	[CH3] + NCNC([S])C(=O)O	3.314
C-S	C[S] + NCN[CH]C(=O)O	2.268
C-N	CS[CH]C(=O)O + [NH]CN	3.016
C-N	CSC([NH])C(=O)O + [CH2]N	3.466
C-N	[CH2]NC(SC)C(=O)O + [NH2]	3.613
C-C	CS[CH]NCN + O=[C]O	3.501
C-O	CSC([C]=O)NCN + [OH]	4.738
C-H	[CH2]SC(NCN)C(=O)O + [H]	4.103
C-H	CS[C](NCN)C(=O)O + [H]	3.576
N-H	CSC([N]CN)C(=O)O + [H]	4.308
C-H	CSC(N[CH]N)C(=O)O + [H]	3.962
N-H	CSC(NC[NH])C(=O)O + [H]	4.411

CSc1cnon1:

bond	radicals formed	enthalpy of homolysis (eV)
C-S	[CH3] + [S]c1cnon1	3.164
C-S	C[S] + [c]1cnon1	4.070
C-H	[CH2]Sc1cnon1 + [H]	4.174
C-H	CSc1[c]non1 + [H]	5.198

Nc1ccc(C(=O)O)s1:

bond	radicals formed	enthalpy of homolysis (eV)
C-N	[NH2] + O=C(O)c1cc[c]s1	4.615
C-C	Nc1cc[c]s1 + O=[C]O	4.918
C-O	Nc1ccc([C]=O)s1 + [OH]	4.642
N-H	[NH]c1ccc(C(=O)O)s1 + [H]	3.587
C-H	Nc1[c]cc(C(=O)O)s1 + [H]	5.052
C-H	Nc1c[c]c(C(=O)O)s1 + [H]	5.042
O-H	Nc1ccc(C([O])=O)s1 + [H]	4.764

CCC(=O)C=O:

bond	radicals formed	enthalpy of homolysis (eV)
C-C	[CH3] + [CH2]C(=O)C=O	3.614
C-C	[CH2]C + O=[C]C=O	3.629
C-C	CC[C]=O + [CH]=O	3.148
C-H	[CH2]CC(=O)C=O + [H]	4.412
C-H	C[CH]C(=O)C=O + [H]	3.877
C-H	CCC(=O)[C]=O + [H]	3.835

O=[N+]([O-])OCCCO:

bond	radicals formed	enthalpy of homolysis (eV)
C-O	[O][N+](=O)[O-] + [CH2]CCO	3.650
C-C	[CH2]O[N+](=O)[O-] + [CH2]CO	3.953
C-C	[CH2]CO[N+](=O)[O-] + [CH2]O	3.817
C-O	[CH2]CCO[N+](=O)[O-] + [OH]	4.121
C-H	O=[N+]([O-])OC[CH]CO + [H]	4.373
C-H	O=[N+]([O-])OCC[CH]O + [H]	4.137
O-H	[O]CCCO[N+](=O)[O-] + [H]	4.576
N-O	O=[N+][O-] + [O]CCCO	1.798